## Computed conformers (isolated molecules, atoms numbered as in the SMILES, hydrogens last, machine-learned potential, ±0.1 kcal/mol)

### CO/C=C/CCOC

conformer: shape | energy above the lowest (kcal/mol)
1: C1-O2-C3-C4 1°; C3-C4-C5-C6 120°; C4-C5-C6-O7 63°; C5-C6-O7-C8 -178° | 0.00
2: C1-O2-C3-C4 0°; C3-C4-C5-C6 115°; C4-C5-C6-O7 177°; C5-C6-O7-C8 179° | 0.22
3: C1-O2-C3-C4 -1°; C3-C4-C5-C6 -115°; C4-C5-C6-O7 67°; C5-C6-O7-C8 -177° | 0.85
4: C1-O2-C3-C4 1°; C3-C4-C5-C6 122°; C4-C5-C6-O7 57°; C5-C6-O7-C8 72° | 1.33
5: C1-O2-C3-C4 -1°; C3-C4-C5-C6 -113°; C4-C5-C6-O7 180°; C5-C6-O7-C8 77° | 1.48

### CO/C=C/CCc1ccccc1

1: C1-O2-C3-C4 -1°; C3-C4-C5-C6 -116°; C4-C5-C6-C7 -61°; C5-C6-C7-C8 -76° | 0.00
2: C1-O2-C3-C4 0°; C3-C4-C5-C6 -116°; C4-C5-C6-C7 -179°; C5-C6-C7-C8 88° | 0.33
3: C1-O2-C3-C4 0°; C3-C4-C5-C6 0°; C4-C5-C6-C7 180°; C5-C6-C7-C8 -88° | 1.17
4: C1-O2-C3-C4 -1°; C3-C4-C5-C6 -7°; C4-C5-C6-C7 -69°; C5-C6-C7-C8 125° | 2.31

### CO/C=C\CCc1ccccc1

1: C1-O2-C3-C4 -144°; C3-C4-C5-C6 100°; C4-C5-C6-C7 -65°; C5-C6-C7-C8 103° | 0.00
2: C1-O2-C3-C4 166°; C3-C4-C5-C6 113°; C4-C5-C6-C7 63°; C5-C6-C7-C8 77° | 0.90
3: C1-O2-C3-C4 169°; C3-C4-C5-C6 104°; C4-C5-C6-C7 178°; C5-C6-C7-C8 -94° | 0.91
4: C1-O2-C3-C4 -171°; C3-C4-C5-C6 97°; C4-C5-C6-C7 178°; C5-C6-C7-C8 -98° | 1.03

### CO/C=C\CN(C)C

1: C1-O2-C3-C4 168°; C3-C4-C5-N6 -124°; C4-C5-N6-C7 69° | 0.00
2: C1-O2-C3-C4 176°; C3-C4-C5-N6 119°; C4-C5-N6-C7 -68° | 0.02
3: C1-O2-C3-C4 170°; C3-C4-C5-N6 101°; C4-C5-N6-C7 -64° | 0.79
4: C1-O2-C3-C4 -175°; C3-C4-C5-N6 100°; C4-C5-N6-C7 61° | 0.82
5: C1-O2-C3-C4 -161°; C3-C4-C5-N6 126°; C4-C5-N6-C7 70° | 1.64

### CO/C=C/COC(C)=O

1: C1-O2-C3-C4 0°; C3-C4-C5-O6 108°; C4-C5-O6-C7 75°; C5-O6-C7-C8 -178° | 0.00
2: C1-O2-C3-C4 -1°; C3-C4-C5-O6 -115°; C4-C5-O6-C7 -180°; C5-O6-C7-C8 179° | 0.62
3: C1-O2-C3-C4 0°; C3-C4-C5-O6 0°; C4-C5-O6-C7 180°; C5-O6-C7-C8 180° | 2.03
4: C1-O2-C3-C4 173°; C3-C4-C5-O6 106°; C4-C5-O6-C7 -83°; C5-O6-C7-C8 175° | 2.04

### CO/C=C\COC(C)=O

1: C1-O2-C3-C4 168°; C3-C4-C5-O6 -117°; C4-C5-O6-C7 -77°; C5-O6-C7-C8 179° | 0.00
2: C1-O2-C3-C4 167°; C3-C4-C5-O6 -124°; C4-C5-O6-C7 -177°; C5-O6-C7-C8 -180° | 0.44
3: C1-O2-C3-C4 169°; C3-C4-C5-O6 -124°; C4-C5-O6-C7 -180°; C5-O6-C7-C8 179° | 0.47
4: C1-O2-C3-C4 148°; C3-C4-C5-O6 8°; C4-C5-O6-C7 -78°; C5-O6-C7-C8 174° | 2.05
5: C1-O2-C3-C4 4°; C3-C4-C5-O6 -89°; C4-C5-O6-C7 -176°; C5-O6-C7-C8 -180° | 2.94